Tautomeric equilibria (calculated, gas phase, 298.15 K, machine-learned potential, ±0.4 kcal/mol):

tautomer A: tautomer B | ΔH (A to B) (kcal/mol) | ΔG (A to B) (kcal/mol) | B at equilibrium (%)
CCOC(O)=C(N)O: CCOC(=O)C(N)O | -26.7 | -26.3 | >99
CCOC(O)C(N)=O: CCOC(=O)C(N)O | 2.2 | 2.1 | 3
CCOC(O)C(=N)O: CCOC(=O)C(N)O | -12.0 | -12.6 | >99
CCOC(O)=C(N)OC: CCOC(=O)C(N)OC | -27.1 | -26.8 | >99
CCOC(O)C(=N)OC: CCOC(=O)C(N)OC | -10.9 | -10.9 | >99
CCOC(O)=C(N)OC(C)=O: CCOC(=O)C(N)OC(C)=O | -26.3 | -26.0 | >99
CCOC(O)C(=N)OC(C)=O: CCOC(=O)C(N)OC(C)=O | -18.6 | -18.7 | >99
C=C(O)OC(N)=C(O)OCC: CCOC(=O)C(N)OC(C)=O | -52.5 | -53.3 | >99
C=C(O)OC(=N)C(O)OCC: CCOC(=O)C(N)OC(C)=O | -40.4 | -41.1 | >99
CCOC(O)C(=N)S: CCOC(=O)C(N)S | -16.5 | -16.7 | >99
CCOC(O)C(N)=S: CCOC(=O)C(N)S | -7.7 | -8.4 | >99
CCOC(O)=C(N)S: CCOC(=O)C(N)S | -23.5 | -22.9 | >99
CCOC(O)C(=N)S(C)(=O)=O: CCOC(=O)C(N)S(C)(=O)=O | -23.1 | -22.7 | >99
CCOC(O)=C(N)S(C)(=O)=O: CCOC(=O)C(N)S(C)(=O)=O | -17.1 | -16.9 | >99
CCOC(O)C(=N)SC: CCOC(=O)C(N)SC | -17.6 | -17.5 | >99
CCOC(O)=C(N)SC: CCOC(=O)C(N)SC | -22.8 | -22.2 | >99